# Isomers of C6H9FN2 (computed, gas phase, 298.15 K, machine-learned potential, ±0.8 kJ/mol)

| isomer | enthalpy above the lowest of these (kJ/mol) |
| --- | --- |
| CN(/C=C\C#N)CCF | 0.1 |
| CN(/C=C/C#N)CCF | 0.0 |